Conformers, computed (gas phase, atoms numbered as in the SMILES, hydrogens last, from a machine-learned potential, ±0.4 kJ/mol)

**Nc1cnc(Cc2ccccc2)nc1**

| conformer | shape | energy above the lowest (kJ/mol) |
| --- | --- | --- |
| 1 | H15-N1-C2-C3 -27°; N4-C5-C6-C7 89°; C5-C6-C7-C8 89° | 0.00 |
| 2 | H15-N1-C2-C3 158°; N4-C5-C6-C7 -84°; C5-C6-C7-C8 -96° | 0.10 |
| 3 | H15-N1-C2-C3 157°; N4-C5-C6-C7 91°; C5-C6-C7-C8 89° | 0.32 |
| 4 | H15-N1-C2-C3 -156°; N4-C5-C6-C7 -93°; C5-C6-C7-C8 -107° | 0.68 |

**NC[C@@H]1N[C@@H]1c1ccc(N)cc1**

| conformer | shape | energy above the lowest (kJ/mol) |
| --- | --- | --- |
| 1 | H13-N1-C2-C3 174°; N1-C2-C3-N4 154°; N4-C5-C6-C7 -174°; C8-C9-N10-H22 -156° | 0.00 |
| 2 | H13-N1-C2-C3 64°; N1-C2-C3-N4 -76°; N4-C5-C6-C7 7°; C8-C9-N10-H22 27° | 1.51 |
| 3 | H13-N1-C2-C3 -61°; N1-C2-C3-N4 -73°; N4-C5-C6-C7 5°; C8-C9-N10-H22 -155° | 2.82 |
| 4 | H13-N1-C2-C3 -45°; N1-C2-C3-N4 27°; N4-C5-C6-C7 32°; C8-C9-N10-H22 -27° | 6.37 |
| 5 | H13-N1-C2-C3 74°; N1-C2-C3-N4 162°; N4-C5-C6-C7 -164°; C8-C9-N10-H22 -156° | 8.46 |

**NC[C@@H]1N[C@H]1c1ccc(N)cc1**

| conformer | shape | energy above the lowest (kJ/mol) |
| --- | --- | --- |
| 1 | H13-N1-C2-C3 63°; N1-C2-C3-N4 -77°; N4-C5-C6-C7 41°; C8-C9-N10-H22 -27° | 0.00 |
| 2 | H13-N1-C2-C3 -174°; N1-C2-C3-N4 40°; N4-C5-C6-C7 -58°; C8-C9-N10-H22 -27° | 4.73 |
| 3 | H13-N1-C2-C3 -62°; N1-C2-C3-N4 -73°; N4-C5-C6-C7 -51°; C8-C9-N10-H22 -26° | 5.17 |
| 4 | H13-N1-C2-C3 174°; N1-C2-C3-N4 158°; N4-C5-C6-C7 118°; C8-C9-N10-H22 -156° | 6.51 |
| 5 | H13-N1-C2-C3 -56°; N1-C2-C3-N4 156°; N4-C5-C6-C7 121°; C8-C9-N10-H22 157° | 7.88 |

**C#CCCOCc1ccccc1**

| conformer | shape | energy above the lowest (kJ/mol) |
| --- | --- | --- |
| 1 | C2-C3-C4-O5 -179°; C3-C4-O5-C6 -178°; C4-O5-C6-C7 69°; O5-C6-C7-C8 49° | 0.00 |
| 2 | C2-C3-C4-O5 67°; C3-C4-O5-C6 -174°; C4-O5-C6-C7 71°; O5-C6-C7-C8 -147° | 1.65 |
| 3 | C2-C3-C4-O5 -179°; C3-C4-O5-C6 179°; C4-O5-C6-C7 178°; O5-C6-C7-C8 143° | 2.79 |
| 4 | C2-C3-C4-O5 -66°; C3-C4-O5-C6 178°; C4-O5-C6-C7 69°; O5-C6-C7-C8 49° | 3.52 |
| 5 | C2-C3-C4-O5 -179°; C3-C4-O5-C6 -83°; C4-O5-C6-C7 -69°; O5-C6-C7-C8 135° | 4.84 |

**C[C@@H]1C[C@@H]2CC[C@@H](CC=O)Cc3nncnc3[C@H]2C1**

| conformer | shape | energy above the lowest (kJ/mol) |
| --- | --- | --- |
| 1 | C6-C7-C8-C9 -165°; C7-C8-C9-O10 7° | 0.00 |
| 2 | C6-C7-C8-C9 -73°; C7-C8-C9-O10 -6° | 2.39 |
| 3 | C6-C7-C8-C9 -66°; C7-C8-C9-O10 121° | 7.99 |
| 4 | C6-C7-C8-C9 -157°; C7-C8-C9-O10 -118° | 12.26 |
| 5 | C6-C7-C8-C9 59°; C7-C8-C9-O10 -70° | 13.11 |

**C[C@@H]1C[C@@H]2CC[C@H](CC=O)Cc3nncnc3[C@@H]2C1**

| conformer | shape | energy above the lowest (kJ/mol) |
| --- | --- | --- |
| 1 | C6-C7-C8-C9 165°; C7-C8-C9-O10 -15° | 0.00 |
| 2 | C6-C7-C8-C9 71°; C7-C8-C9-O10 5° | 1.15 |
| 3 | C6-C7-C8-C9 63°; C7-C8-C9-O10 -116° | 5.31 |
| 4 | C6-C7-C8-C9 56°; C7-C8-C9-O10 87° | 9.64 |